Geometry (computed, isolated molecules, Å, at the energy minimum)

N#CC/C=N/OC(=O)CC(F)F, C6H6F2N2O2

Rotational constants (GHz): 3.440, 0.274, 0.270

18
C6H6F2N2O2
O 0.542 -0.997 1.740
F -2.619 -1.841 2.008
C -2.105 -0.869 2.804
N 1.009 -0.040 -0.645
O -0.206 0.272 0.005
H 0.022 0.748 -2.282
C 2.513 1.268 -3.450
H 2.939 -0.307 -2.127
C 2.114 0.053 -2.738
H -1.240 1.059 2.587
H -2.261 0.562 1.231
F -3.132 -0.361 3.532
C 0.920 0.302 -1.866
H -1.388 -1.327 3.480
H 1.876 -0.713 -3.477
C -0.269 -0.267 1.260
C -1.518 0.222 1.947
N 2.803 2.237 -4.010

[SiH3]CSCCl, C2H7ClSSi

Rotational constants (GHz): 5.613, 1.017, 0.910

12
C2H7ClSSi
H -2.728 1.680 -0.176
C -2.071 0.944 0.275
S -0.595 0.867 -0.720
H 1.771 -1.317 -1.866
H 0.593 0.183 1.251
C 0.396 -0.259 0.273
H -0.159 -1.187 0.415
H 2.765 0.614 -0.827
Cl -2.978 -0.598 0.366
H 2.817 -1.515 0.297
H -1.836 1.224 1.298
Si 2.024 -0.637 -0.584

O=C(Nc1ccncc1)N[C@@H]1OC[C@@]2(F)CC[C@]23CC[C@@H]13, C15H18FN3O2

Rotational constants (GHz): 0.719, 0.147, 0.134

39
C15H18FN3O2
H 1.369 3.431 -2.933
H -2.253 -3.727 4.310
H 3.145 1.540 -1.268
H -0.376 -4.823 -0.055
C -0.065 3.590 0.798
N -0.599 -2.125 0.417
H -1.034 -6.544 1.590
C -1.831 -3.943 3.337
H -1.688 1.427 -1.426
C -0.949 -3.197 1.237
C -0.564 3.034 -0.533
H 0.024 4.673 0.744
C 2.399 1.703 -2.044
H 1.417 1.975 1.119
H -1.640 -1.876 2.800
C -0.778 -4.538 0.901
F -1.287 3.897 -1.331
H -0.622 3.307 1.689
C 0.861 2.660 -0.940
H 0.343 1.291 -2.460
H 2.170 3.515 0.653
C 0.989 1.286 -1.575
C 0.516 0.176 -0.671
H 2.541 3.957 -1.696
O -0.189 -3.202 -1.578
H 1.271 -0.134 0.054
C -1.489 -2.903 2.491
N 0.053 -0.945 -1.444
C -0.237 -2.190 -0.909
N -1.678 -5.236 3.035
C 1.292 2.884 0.539
C -1.347 1.721 -0.431
H 2.761 1.316 -2.993
H -2.213 1.838 0.216
O -0.545 0.696 0.160
H 0.348 -1.000 -2.404
H -0.818 -1.202 0.764
C -1.158 -5.496 1.834
C 1.859 3.166 -1.998

FC(F)(F)CSCCCl, C4H6ClF3S

Rotational constants (GHz): 1.911, 0.578, 0.496

15
C4H6ClF3S
H -1.794 -1.012 -1.786
H -1.128 -1.505 -0.220
C 1.447 0.884 0.217
H -1.940 1.343 -0.979
H 1.043 1.514 1.007
F 2.621 -0.359 1.806
H -1.228 0.871 0.562
H 2.397 1.305 -0.107
F 2.251 -1.321 -0.085
C 1.739 -0.475 0.805
S 0.377 0.899 -1.227
C -1.265 0.637 -0.499
C -1.751 -0.779 -0.727
F 0.638 -1.045 1.316
Cl -3.409 -0.957 -0.082

CC(=O)ONC(=S)NN, C3H7N3O2S

Rotational constants (GHz): 2.603, 0.766, 0.628

16
C3H7N3O2S
N -0.124 0.464 1.748
H 0.501 -0.364 3.406
H -0.995 0.329 1.267
N 0.797 1.032 -0.290
H 0.212 1.217 3.520
O -0.348 0.356 -0.814
N -0.166 0.353 3.141
C -1.268 -1.118 -2.390
H -1.006 -2.022 -2.928
H -1.996 -1.330 -1.612
H 1.611 0.741 -0.826
H -1.707 -0.402 -3.082
O 1.103 -0.713 -2.162
C 0.972 0.831 1.076
S 2.443 1.147 1.757
C -0.027 -0.520 -1.810

C#Cc1cc(F)cc(SC)c1, C9H7FS

Rotational constants (GHz): 1.137, 0.748, 0.452

18
C9H7FS
S -1.403 -2.276 -0.532
C -2.809 -1.194 -0.803
H -3.072 -0.651 0.102
F 3.379 -1.427 0.715
C 1.134 -1.714 0.136
H -2.623 -0.503 -1.622
C 0.475 3.664 0.427
C -0.286 0.231 -0.043
H -1.240 0.694 -0.236
H -3.631 -1.852 -1.074
C -0.120 -1.149 -0.122
C 2.052 0.495 0.552
C 0.621 2.467 0.367
H 2.900 1.110 0.810
C 0.800 1.049 0.292
H 0.350 4.717 0.483
H 1.294 -2.781 0.081
C 2.180 -0.880 0.466